Calculated bond dissociation enthalpies (gas phase, 298.15 K, from a machine-learned potential, ±0.02 eV)

CC(CCO)C(=O)O

bond: radicals formed | bond dissociation enthalpy (eV)
C-C: methyl radical, [CH3] + O=C(O)[CH]CCO | 3.586
C-C: C[CH]C(=O)O + [CH2]CO | 3.594
C-C: [CH2]C(C)C(=O)O + [CH2]O | 3.810
C-O: [CH2]CC(C)C(=O)O + hydroxyl radical, [OH] | 4.125
C-C: C[CH]CCO + O=[C]O | 3.988
C-O: CC([C]=O)CCO + hydroxyl radical, [OH] | 4.752
C-H: [CH2]C(CCO)C(=O)O + hydrogen atom, [H] | 4.426
C-H: C[C](CCO)C(=O)O + hydrogen atom, [H] | 3.895
C-H: CC([CH]CO)C(=O)O + hydrogen atom, [H] | 4.312
C-H: CC(C[CH]O)C(=O)O + hydrogen atom, [H] | 4.051
O-H: CC(CC[O])C(=O)O + hydrogen atom, [H] | 4.555
O-H: CC(CCO)C([O])=O + hydrogen atom, [H] | 4.755

FC(F)(F)c1ccnc(Cl)n1

C-F: fluorine atom, [F] + F[C](F)c1ccnc(Cl)n1 | 5.077
C-C: F[C](F)F + Clc1n[c]ccn1 | 4.427
C-Cl: FC(F)(F)c1ccn[c]n1 + chlorine atom, [Cl] | 4.051
C-H: FC(F)(F)c1[c]cnc(Cl)n1 + hydrogen atom, [H] | 5.070
C-H: FC(F)(F)c1c[c]nc(Cl)n1 + hydrogen atom, [H] | 4.694

C#CC1CC(=O)N(C(=O)OC)C1

C-C: [C]#C + COC(=O)N1C[CH]CC1=O | 5.295
C-N: C#CC1C[N]C(=O)C1 + CO[C]=O | 4.384
C-O: C#CC1CC(=O)N([C]=O)C1 + methoxy radical, C[O] | 4.279
C-O: C#CC1CC(=O)N(C([O])=O)C1 + methyl radical, [CH3] | 3.783
C-H: [C]#CC1CC(=O)N(C(=O)OC)C1 + hydrogen atom, [H] | 5.799
C-H: C#C[C]1CC(=O)N(C(=O)OC)C1 + hydrogen atom, [H] | 3.757
C-H: C#CC1[CH]C(=O)N(C(=O)OC)C1 + hydrogen atom, [H] | 4.177
C-H: C#CC1CC(=O)N(C(=O)O[CH2])C1 + hydrogen atom, [H] | 4.333
C-H: C#CC1[CH]N(C(=O)OC)C(=O)C1 + hydrogen atom, [H] | 4.186

OCc1cccc2cc(F)[nH]c12

C-O: hydroxyl radical, [OH] + [CH2]c1cccc2cc(F)[nH]c12 | 3.610
C-C: [CH2]O + Fc1cc2ccc[c]c2[nH]1 | 4.474
C-F: OCc1cccc2c[c][nH]c12 + fluorine atom, [F] | 5.626
O-H: [O]Cc1cccc2cc(F)[nH]c12 + hydrogen atom, [H] | 4.563
C-H: O[CH]c1cccc2cc(F)[nH]c12 + hydrogen atom, [H] | 3.626
C-H: OCc1[c]ccc2cc(F)[nH]c12 + hydrogen atom, [H] | 4.910
C-H: OCc1c[c]cc2cc(F)[nH]c12 + hydrogen atom, [H] | 4.902
C-H: OCc1cc[c]c2cc(F)[nH]c12 + hydrogen atom, [H] | 4.916
C-H: OCc1cccc2[c]c(F)[nH]c12 + hydrogen atom, [H] | 5.272
N-H: OCc1cccc2c1[N]C(F)=C2 + hydrogen atom, [H] | 3.836